Tautomeric equilibria, computed (gas phase, 298.15 K, machine-learned potential, ±1.8 kJ/mol)

tautomer A	tautomer B	ΔH (A to B) (kJ/mol)	ΔG (A to B) (kJ/mol)
O=C1NCC1C1CC1	OC1=C(C2CC2)CN1	129.7	129.2
O=C1NCC1C1CC1	OC1=NCC1C1CC1	67.5	69.0
CC#CC1=CC(NC(C)=O)C1	CC#CC1=CC(N=C(C)O)C1	55.8	57.1
CC#CC1=CC(NC(C)=O)C1	C=C(O)NC1C=C(C#CC)C1	98.7	102.6